Geometry of O=C1OC[C@@H](O)[C@H]1CO, C5H8O4 (calculated, gas phase, Å, at the energy minimum):

17
O=C1OC[C@@H](O)[C@H]1CO C5H8O4
O -1.240 -0.460 2.026
C -0.649 -0.739 1.019
O -0.998 -1.758 0.215
C -0.154 -1.767 -0.956
C 0.430 -0.361 -1.051
O -0.454 0.481 -1.756
C 0.547 -0.012 0.430
C 0.549 1.456 0.818
O -0.692 2.077 0.504
H 0.618 -2.523 -0.820
H -0.778 -2.004 -1.811
H 1.397 -0.371 -1.557
H -0.755 1.188 -1.169
H 1.443 -0.494 0.831
H 1.312 1.994 0.259
H 0.764 1.552 1.883
H -1.339 1.743 1.134

Rotational constants (GHz): 2.212, 1.822, 1.236